Calculated isomers (isolated molecules, 298.15 K):

**C9H11NO2 (±0.01 eV)**

isomer,ΔH relative to the lowest isomer listed (eV)
O/N=C(/Cc1ccco1)C1CC1,0.000
O/N=C(\Cc1ccco1)C1CC1,0.004

**C16H22F3N3O (±0.014 eV)**

isomer,ΔH relative to the lowest isomer listed (eV)
CN(C)[C@H]1CC[C@H]2C[C@@H](C(F)(F)F)[C@@]2(OCc2ccnnc2)C1,0.000
CN(C)[C@H]1CC[C@H]2C[C@H](C(F)(F)F)[C@@]2(OCc2ccnnc2)C1,0.025
CN(C)[C@H]1CC[C@H]2C[C@H](C(F)(F)F)[C@]2(OCc2ccnnc2)C1,0.545
CN(C)[C@H]1CC[C@H]2C[C@@H](C(F)(F)F)[C@]2(OCc2ccnnc2)C1,0.548

**C11H20FNS2 (±0.03 eV)**

isomer,ΔH relative to the lowest isomer listed (eV)
N[C@]12CCCC[C@H]1C[C@H](F)C[C@@H](S)CS2,0.000
CN(C)[C@H]1CCCCC[C@H]2S[C@H](F)S[C@@H]21,0.888

**C8H11ClFN3O2S (±0.011 eV)**

isomer,ΔH relative to the lowest isomer listed (eV)
CCO[C@H](O[C@@H](F)SC)c1cnnnc1Cl,0.000
CCO[C@H](O[C@H](F)SC)c1cnnnc1Cl,0.008

**C6H12FN (±0.008 eV)**

isomer,ΔH relative to the lowest isomer listed (eV)
N[C@H]1CC[C@@H](CF)C1,0.000
N[C@H]1CC[C@H](CF)C1,0.017

**C8H17O3P (±0.02 eV)**

isomer,ΔH relative to the lowest isomer listed (eV)
CC(=O)C[C@H](O)[C@H](O)CP(C)C,0.000
CO[C@](O)(CCC(C)=O)P(C)C,0.410